Calculated vibrations (isolated molecules, harmonic)

CC(C)[C@@H]1C[C@@H]2OCCCC[C@@]23CC[C@@]3(N)C1, C15H27NO:

Harmonic vibrations (cm^-1): 45, 61, 82, 98, 136, 172, 227, 230, 232, 251, 258, 262, 280, 304, 315, 343, 352, 371, 401, 414, 432, 445, 484, 494, 517, 542, 574, 601, 676, 686, 772, 820, 838, 840, 848, 864, 896, 898, 926, 931, 947, 959, 966, 973, 982, 995, 998, 1023, 1039, 1050, 1077, 1095, 1106, 1118, 1123, 1138, 1155, 1168, 1178, 1197, 1216, 1218, 1228, 1233, 1252, 1256, 1274, 1277, 1295, 1307, 1312, 1323, 1334, 1354, 1361, 1369, 1375, 1379, 1386, 1392, 1401, 1405, 1408, 1418, 1426, 1428, 1478, 1480, 1486, 1492, 1494, 1496, 1500, 1504, 1507, 1509, 1514, 1518, 1659, 2968, 2989, 3005, 3013, 3015, 3019, 3022, 3025, 3029, 3032, 3036, 3052, 3058, 3065, 3069, 3073, 3074, 3081, 3084, 3101, 3104, 3105, 3108, 3114, 3117, 3499, 3592
Zero-point energy: 11.029 eV
Entropy at 298.15 K (vibrations below 60 cm^-1 counted as 60): 529.7 J/(mol K)
Rotational constants (GHz): 0.791, 0.335, 0.279

CC(C)[C@@H]1CC[C@@H](/C(=N/OCN)S(N)(=O)=O)[C@@H](Cl)C1, C11H22ClN3O3S:

Harmonic vibrations (cm^-1): 23, 36, 40, 49, 56, 78, 97, 116, 143, 145, 181, 207, 218, 230, 247, 249, 276, 281, 289, 304, 329, 347, 349, 374, 423, 448, 453, 468, 469, 510, 515, 550, 572, 582, 625, 651, 700, 703, 759, 799, 838, 853, 878, 884, 897, 929, 930, 957, 965, 973, 977, 1003, 1028, 1053, 1061, 1092, 1105, 1112, 1132, 1160, 1172, 1179, 1204, 1216, 1218, 1235, 1271, 1284, 1293, 1298, 1325, 1338, 1344, 1354, 1367, 1374, 1400, 1404, 1406, 1407, 1409, 1417, 1424, 1426, 1479, 1493, 1494, 1500, 1501, 1506, 1515, 1518, 1592, 1656, 1679, 3008, 3016, 3023, 3029, 3031, 3033, 3037, 3056, 3082, 3087, 3089, 3103, 3105, 3108, 3109, 3114, 3115, 3156, 3523, 3526, 3615, 3644
Zero-point energy: 9.424 eV
Entropy at 298.15 K (vibrations below 60 cm^-1 counted as 60): 625.9 J/(mol K)
Rotational constants (GHz): 0.529, 0.182, 0.161

CC(C)[C@@H]1CC[C@@H](/C(=N/OCN)S(N)(=O)=O)[C@H](Cl)C1, C11H22ClN3O3S:

Harmonic vibrations (cm^-1): 28, 33, 43, 46, 56, 80, 111, 125, 137, 150, 159, 194, 212, 223, 230, 249, 269, 289, 298, 320, 348, 362, 374, 392, 414, 424, 439, 453, 466, 475, 493, 512, 520, 562, 639, 657, 718, 730, 761, 804, 819, 870, 877, 879, 903, 930, 934, 954, 969, 974, 989, 1006, 1023, 1066, 1090, 1112, 1116, 1122, 1149, 1163, 1171, 1193, 1199, 1203, 1233, 1246, 1266, 1286, 1294, 1296, 1326, 1330, 1340, 1356, 1370, 1379, 1382, 1396, 1401, 1406, 1406, 1407, 1424, 1428, 1487, 1495, 1497, 1504, 1504, 1507, 1512, 1526, 1598, 1637, 1675, 2984, 3003, 3013, 3027, 3030, 3032, 3039, 3048, 3095, 3095, 3099, 3100, 3106, 3110, 3126, 3127, 3142, 3162, 3507, 3533, 3621, 3626
Zero-point energy: 9.426 eV
Entropy at 298.15 K (vibrations below 60 cm^-1 counted as 60): 626.9 J/(mol K)
Rotational constants (GHz): 0.535, 0.169, 0.160

CC(C)[C@H]1CC[C@@H](C(=O)Nc2ccccc2)CC1, C16H23NO:

Harmonic vibrations (cm^-1): 10, 30, 35, 39, 65, 108, 175, 182, 185, 218, 226, 257, 274, 324, 338, 346, 384, 396, 413, 419, 423, 479, 495, 517, 547, 586, 624, 625, 703, 746, 766, 768, 802, 811, 814, 846, 862, 897, 919, 921, 935, 953, 963, 970, 979, 984, 1006, 1015, 1034, 1050, 1058, 1072, 1092, 1103, 1109, 1117, 1158, 1173, 1194, 1195, 1198, 1204, 1211, 1265, 1269, 1301, 1310, 1323, 1332, 1344, 1354, 1362, 1366, 1368, 1377, 1391, 1404, 1406, 1417, 1423, 1472, 1487, 1493, 1498, 1500, 1508, 1511, 1512, 1530, 1534, 1565, 1644, 1653, 1749, 2996, 3001, 3017, 3024, 3025, 3027, 3035, 3039, 3044, 3085, 3089, 3090, 3094, 3096, 3103, 3119, 3121, 3164, 3186, 3196, 3210, 3255, 3637
Zero-point energy: 9.899 eV
Entropy at 298.15 K (vibrations below 60 cm^-1 counted as 60): 553.9 J/(mol K)
Rotational constants (GHz): 1.298, 0.154, 0.151